Conformers, calculated (gas phase, atoms numbered as in the SMILES, hydrogens last, from a machine-learned potential, ±0.1 kcal/mol)

**C1C[C@H]2CC[C@H]2CNO1**

conformer,shape,relative energy (kcal/mol)
1,differs in other angles,0.00
2,differs in other angles,0.04
3,differs in other angles,2.97
4,differs in other angles,3.13

**COCc1ccc(CF)cc1**

conformer,shape,relative energy (kcal/mol)
1,C1-O2-C3-C4 -69°; O2-C3-C4-C5 -47°; C6-C7-C8-F9 178°,0.00
2,C1-O2-C3-C4 -70°; O2-C3-C4-C5 139°; C6-C7-C8-F9 19°,0.01
3,C1-O2-C3-C4 -180°; O2-C3-C4-C5 -148°; C6-C7-C8-F9 -4°,0.53

**CC#C[C@H](O)/C=C/C(=O)S**

conformer,shape,relative energy (kcal/mol)
1,C3-C4-O5-H15 42°; C3-C4-C6-C7 120°; C6-C7-C8-O9 -2°; C7-C8-S10-H18 -180°,0.00
2,C3-C4-O5-H15 42°; C3-C4-C6-C7 120°; C6-C7-C8-O9 -2°; C7-C8-S10-H18 -180°,0.01
3,C3-C4-O5-H15 -54°; C3-C4-C6-C7 -2°; C6-C7-C8-O9 -177°; C7-C8-S10-H18 -179°,0.30
4,C3-C4-O5-H15 -41°; C3-C4-C6-C7 127°; C6-C7-C8-O9 179°; C7-C8-S10-H18 -180°,0.39
5,C3-C4-O5-H15 49°; C3-C4-C6-C7 -9°; C6-C7-C8-O9 3°; C7-C8-S10-H18 180°,0.78

**COc1cc(Cl)n[nH]1**

conformer,shape,relative energy (kcal/mol)
1,C1-O2-C3-C4 1°,0.00
2,C1-O2-C3-C4 -180°,3.05